# Enthalpies of homolysis, calculated (isolated molecules, 298.15 K, some bonds left out, ±1.9 kJ/mol)

## CP(C)CC(=O)OO

| bond | radicals formed | enthalpy of homolysis (kJ/mol) |
| --- | --- | --- |
| O-O | CP(C)CC([O])=O + [OH] | 191.7 |
| C-P | C[P]C + [CH2]C(=O)OO | 299.0 |
| C-P | [CH3] + C[P]CC(=O)OO | 316.6 |
| C-O | CP(C)C[C]=O + [O]O | 346.9 |
| C-H | CP(C)[CH]C(=O)OO + [H] | 380.0 |
| O-H | CP(C)CC(=O)O[O] + [H] | 405.4 |
| C-H | [CH2]P(C)CC(=O)OO + [H] | 410.0 |

## CS(=O)CC(=O)OO

| bond | radicals formed | enthalpy of homolysis (kJ/mol) |
| --- | --- | --- |
| O-O | CS(=O)CC([O])=O + [OH] | 199.4 |
| C-S | C[S]=O + [CH2]C(=O)OO | 201.9 |
| C-S | [CH3] + O=[S]CC(=O)OO | 238.1 |
| C-O | CS(=O)C[C]=O + [O]O | 345.1 |
| C-H | CS(=O)[CH]C(=O)OO + [H] | 401.8 |
| O-H | CS(=O)CC(=O)O[O] + [H] | 413.7 |
| C-H | [CH2]S(=O)CC(=O)OO + [H] | 430.1 |

## CSCC(=O)OO

| bond | radicals formed | enthalpy of homolysis (kJ/mol) |
| --- | --- | --- |
| O-O | CSCC([O])=O + [OH] | 178.9 |
| C-S | C[S] + [CH2]C(=O)OO | 284.5 |
| C-S | [CH3] + O=C(C[S])OO | 317.1 |
| C-O | CSC[C]=O + [O]O | 340.9 |
| C-H | CS[CH]C(=O)OO + [H] | 357.4 |
| C-H | [CH2]SCC(=O)OO + [H] | 398.3 |
| O-H | CSCC(=O)O[O] + [H] | 405.5 |

## N#CCC(=O)OO

| bond | radicals formed | enthalpy of homolysis (kJ/mol) |
| --- | --- | --- |
| O-O | N#CCC([O])=O + [OH] | 191.6 |
| C-O | N#CC[C]=O + [O]O | 338.4 |
| C-H | N#C[CH]C(=O)OO + [H] | 380.5 |
| O-H | N#CCC(=O)O[O] + [H] | 404.4 |
| C-C | [C]#N + [CH2]C(=O)OO | 462.4 |

## N#CCCC(=O)OO

| bond | radicals formed | enthalpy of homolysis (kJ/mol) |
| --- | --- | --- |
| O-O | N#CCCC([O])=O + [OH] | 194.6 |
| C-C | [CH2]C#N + [CH2]C(=O)OO | 325.9 |
| C-O | N#CCC[C]=O + [O]O | 342.9 |
| C-H | N#C[CH]CC(=O)OO + [H] | 392.4 |
| C-H | N#CC[CH]C(=O)OO + [H] | 401.7 |
| O-H | N#CCCC(=O)O[O] + [H] | 407.1 |
| C-C | [C]#N + [CH2]CC(=O)OO | 499.2 |

## N#Cc1ccc(CC(=O)OO)cc1

| bond | radicals formed | enthalpy of homolysis (kJ/mol) |
| --- | --- | --- |
| O-O | N#Cc1ccc(CC([O])=O)cc1 + [OH] | 192.4 |
| C-O | N#Cc1ccc(C[C]=O)cc1 + [O]O | 343.5 |
| C-H | N#Cc1ccc([CH]C(=O)OO)cc1 + [H] | 352.6 |
| O-H | N#Cc1ccc(CC(=O)O[O])cc1 + [H] | 406.4 |
| C-C | N#Cc1cc[c]cc1 + [CH2]C(=O)OO | 411.3 |
| C-H | N#Cc1c[c]c(CC(=O)OO)cc1 + [H] | 475.6 |
| C-H | N#Cc1[c]cc(CC(=O)OO)cc1 + [H] | 480.0 |
| C-C | [C]#N + O=C(Cc1cc[c]cc1)OO | 558.1 |

## NCCC(=O)OO

| bond | radicals formed | enthalpy of homolysis (kJ/mol) |
| --- | --- | --- |
| O-O | NCCC([O])=O + [OH] | 193.8 |
| C-C | [CH2]N + [CH2]C(=O)OO | 335.2 |
| C-O | NCC[C]=O + [O]O | 346.6 |
| C-N | [NH2] + [CH2]CC(=O)OO | 364.5 |
| C-H | N[CH]CC(=O)OO + [H] | 383.3 |
| C-H | NC[CH]C(=O)OO + [H] | 398.7 |
| O-H | NCCC(=O)O[O] + [H] | 406.2 |
| N-H | [NH]CCC(=O)OO + [H] | 421.8 |